Conformers (calculated, isolated molecules, atoms numbered as in the SMILES, hydrogens last, from a machine-learned potential, ±0.4 kJ/mol)

C1CC[C@@H]2CCCN[C@H]2[C@@H](C[C@H]2CC[C@@H]3CCC[C@@H]3C2)CC1:

| conformer | shape | relative energy (kJ/mol) |
| --- | --- | --- |
| 1 | C9-C10-C11-C12 -64°; C10-C11-C12-C13 171°; C3 on C4 equatorial; C10 on C9 equatorial; C11 on C12 equatorial; C16 on C15 equatorial; C18 on C19 axial | 0.00 |
| 2 | C9-C10-C11-C12 -161°; C10-C11-C12-C13 65°; C3 on C4 equatorial; C10 on C9 equatorial; C11 on C12 axial; C16 on C15 axial; C18 on C19 equatorial | 7.52 |
| 3 | C9-C10-C11-C12 -63°; C10-C11-C12-C13 92°; C3 on C4 equatorial; C10 on C9 equatorial; C11 on C12 axial; C16 on C15 axial; C18 on C19 equatorial | 10.35 |
| 4 | C9-C10-C11-C12 84°; C10-C11-C12-C13 110°; C3 on C4 equatorial; C10 on C9 equatorial; C11 on C12 axial; C16 on C15 axial; C18 on C19 equatorial | 12.69 |
| 5 | C9-C10-C11-C12 -68°; C10-C11-C12-C13 176° | 16.53 |

C1CC[C@@H]2CCCN[C@H]2[C@H](C[C@@H]2CC[C@@H]3CCC[C@@H]3C2)CC1:

| conformer | shape | relative energy (kJ/mol) |
| --- | --- | --- |
| 1 | C9-C10-C11-C12 164°; C10-C11-C12-C13 -61° | 0.00 |
| 2 | C9-C10-C11-C12 -65°; C10-C11-C12-C13 -92° | 4.47 |
| 3 | C9-C10-C11-C12 83°; C10-C11-C12-C13 -159° | 5.45 |
| 4 | C9-C10-C11-C12 172°; C10-C11-C12-C13 -61° | 10.39 |
| 5 | C9-C10-C11-C12 60°; C10-C11-C12-C13 -180° | 13.19 |

CN[C@@H](F)[C@@H](NN)c1nnsc1C(F)(F)F:

| conformer | shape | relative energy (kJ/mol) |
| --- | --- | --- |
| 1 | C1-N2-C3-F4 61°; N2-C3-C5-N6 -61°; C3-C5-N6-N7 -160°; C5-N6-N7-H24 32°; C3-C5-C8-N9 82° | 0.00 |
| 2 | C1-N2-C3-F4 66°; N2-C3-C5-N6 67°; C3-C5-N6-N7 -171°; C5-N6-N7-H24 -150°; C3-C5-C8-N9 101° | 1.79 |
| 3 | C1-N2-C3-F4 -54°; N2-C3-C5-N6 61°; C3-C5-N6-N7 -171°; C5-N6-N7-H24 92°; C3-C5-C8-N9 100° | 6.31 |
| 4 | C1-N2-C3-F4 85°; N2-C3-C5-N6 56°; C3-C5-N6-N7 53°; C5-N6-N7-H24 75°; C3-C5-C8-N9 -73° | 12.36 |
| 5 | C1-N2-C3-F4 -46°; N2-C3-C5-N6 -63°; C3-C5-N6-N7 -161°; C5-N6-N7-H24 90°; C3-C5-C8-N9 76° | 14.11 |

COCCN(C=O)CCCl:

| conformer | shape | relative energy (kJ/mol) |
| --- | --- | --- |
| 1 | C1-O2-C3-C4 -175°; O2-C3-C4-N5 68°; C3-C4-N5-C6 76°; C4-N5-C6-O7 -3°; C4-N5-C8-C9 77° | 0.00 |
| 2 | C1-O2-C3-C4 -175°; O2-C3-C4-N5 77°; C3-C4-N5-C6 126°; C4-N5-C6-O7 170°; C4-N5-C8-C9 126° | 2.63 |
| 3 | C1-O2-C3-C4 176°; O2-C3-C4-N5 -64°; C3-C4-N5-C6 -81°; C4-N5-C6-O7 -4°; C4-N5-C8-C9 99° | 4.08 |
| 4 | C1-O2-C3-C4 179°; O2-C3-C4-N5 -77°; C3-C4-N5-C6 -129°; C4-N5-C6-O7 1°; C4-N5-C8-C9 64° | 4.81 |
| 5 | C1-O2-C3-C4 -179°; O2-C3-C4-N5 -178°; C3-C4-N5-C6 118°; C4-N5-C6-O7 171°; C4-N5-C8-C9 124° | 5.51 |

CC(C)(CCSc1cccc(N)c1)c1ccccc1S:

| conformer | shape | relative energy (kJ/mol) |
| --- | --- | --- |
| 1 | C1-C2-C4-C5 -175°; C2-C4-C5-S6 -160°; C4-C5-S6-C7 69°; C5-S6-C7-C8 57°; C10-C11-N12-H34 29° | 0.00 |
| 2 | C1-C2-C4-C5 77°; C2-C4-C5-S6 -175°; C4-C5-S6-C7 62°; C5-S6-C7-C8 59°; C10-C11-N12-H34 27° | 7.63 |
| 3 | C1-C2-C4-C5 -78°; C2-C4-C5-S6 171°; C4-C5-S6-C7 -64°; C5-S6-C7-C8 153°; C10-C11-N12-H34 -26° | 7.66 |
| 4 | C1-C2-C4-C5 167°; C2-C4-C5-S6 172°; C4-C5-S6-C7 177°; C5-S6-C7-C8 118°; C10-C11-N12-H34 157° | 13.16 |
| 5 | C1-C2-C4-C5 78°; C2-C4-C5-S6 -176°; C4-C5-S6-C7 64°; C5-S6-C7-C8 55°; C10-C11-N12-H34 157° | 14.77 |

COC(=O)c1ccnc(C(F)(F)F)n1:

| conformer | shape | relative energy (kJ/mol) |
| --- | --- | --- |
| 1 | C1-O2-C3-O4 0°; O2-C3-C5-C6 179°; N8-C9-C10-F11 143° | 0.00 |
| 2 | C1-O2-C3-O4 0°; O2-C3-C5-C6 1°; N8-C9-C10-F11 103° | 6.31 |